**Calculated tautomers (isolated molecules, 298.15 K, ±0.02 eV)**

tautomer A: tautomer B | ΔH (A to B) (eV) | ΔG (A to B) (eV) | B at equilibrium (%)
CC(=O)CSCO: C=C(O)CSCO | 0.489 | 0.509 | <1
CC(=O)CSCO: CC(O)=CSCO | 0.306 | 0.315 | <1
CC(=O)CSCOC(C)=O: C=C(O)OCSC=C(C)O | 1.360 | 1.377 | <1
CC(=O)CSCOC(C)=O: C=C(O)CSCOC(C)=O | 0.463 | 0.487 | <1
CC(=O)CSCOC(C)=O: C=C(O)OCSCC(C)=O | 1.135 | 1.162 | <1
CC(=O)CSCOC(C)=O: CC(=O)OCSC=C(C)O | 0.237 | 0.233 | <1